Conformers, calculated (gas phase, atoms numbered as in the SMILES, hydrogens last, ±0.4 kJ/mol):

CS[C@]1(NC(=O)C2(NC(C)=O)CCCC2)COC[C@@H]2CCCC[C@@H]21

conformer	shape	relative energy (kJ/mol)
1	C1-S2-C3-N4 40°; S2-C3-N4-C5 67°; C3-N4-C5-O6 1°; N4-C5-C7-N8 149°; C5-C7-N8-C9 -60°; S2 on C3 equatorial; N4 on C3 axial; C20 on C19 equatorial; C23 on C24 axial; C18 on C19 axial; C3 on C24 equatorial	0.00
2	C1-S2-C3-N4 -60°; S2-C3-N4-C5 -68°; C3-N4-C5-O6 0°; N4-C5-C7-N8 55°; C5-C7-N8-C9 -76°; hydrogen bond N4-H···O11 1.87 Å	18.49
3	C1-S2-C3-N4 -60°; S2-C3-N4-C5 94°; C3-N4-C5-O6 4°; N4-C5-C7-N8 156°; C5-C7-N8-C9 -58°	24.61
4	C1-S2-C3-N4 -93°; S2-C3-N4-C5 68°; C3-N4-C5-O6 -2°; N4-C5-C7-N8 -178°; C5-C7-N8-C9 178°; hydrogen bond N8-H···O6 2.01 Å	27.18

C#C/C=C/N(C)CC#N

conformer	shape	relative energy (kJ/mol)
1	C3-C4-N5-C6 9°; C4-N5-C7-C8 -79°	0.00
2	C3-C4-N5-C6 147°; C4-N5-C7-C8 72°	0.86

C#C/C=C\N(C)CC#N

conformer	shape	relative energy (kJ/mol)
1	C3-C4-N5-C6 -157°; C4-N5-C7-C8 -76°	0.00
2	C3-C4-N5-C6 16°; C4-N5-C7-C8 -79°	3.42
3	C3-C4-N5-C6 -153°; C4-N5-C7-C8 159°	4.74